Distorted molecules: calculated positions (bohr), displacements from the relaxed shape (bohr), forces (hartree/bohr, ±0.00018) and work on the way back, half of force times distance (hartree); atoms in the order of the SMILES, hydrogens last

# CCCC(=O)/C=C(\O)C#N

atom  x (bohr)  y (bohr)  z (bohr)  dx (bohr)  dy (bohr)  dz (bohr)  Fx (hartree/bohr)  Fy (hartree/bohr)  Fz (hartree/bohr)  work (hartree)
C1    -0.359    5.493     -2.745    -0.054     -0.075     0.013      -0.0283            0.0536             -0.0353            0.0015
C2    0.895     3.689     -1.040    -0.040     0.071      0.007      0.0040             -0.0387            0.0172             0.0014
C3    -0.750    1.251     -1.101    -0.159     0.059      -0.150     0.2648             -0.0170            0.0367             0.0243
C4    0.387     -0.918    0.569     -0.135     -0.095     -0.146     -0.0357            0.0471             -0.0105            -0.0009
O5    2.263     -0.574    1.781     -0.256     -0.088     -0.087     0.0589             0.0092             0.0230             0.0089
C6    -0.962    -3.175    1.033     -0.119     0.033      0.112      -0.0279            -0.0287            -0.0216            0.0000
C7    0.017     -5.065    2.422     -0.068     0.016      0.023      0.0387             -0.0442            0.0417             0.0012
O8    2.323     -5.151    4.050     0.122      -0.198     0.319      -0.0597            0.0679             -0.0849            0.0239
C9    -1.234    -7.523    2.418     0.007      -0.071     -0.208     0.0959             0.1865             -0.0135            0.0049
N10   -2.179    -9.317    2.747     0.168      0.015      -0.026     -0.0910            -0.1740            0.0243             0.0093
H11   -0.495    4.629     -4.875    -0.010     -0.224     -0.192     -0.0023            0.0247             0.0541             0.0079
H12   -2.428    6.124     -1.911    -0.236     0.073      0.177      0.0506             -0.0196            -0.0277            0.0091
H13   0.795     7.351     -2.844    -0.004     0.049      -0.012     -0.0211            -0.0293            -0.0033            0.0007
H14   2.865     3.269     -1.526    0.025      0.074      0.178      -0.0065            -0.0038            -0.0130            0.0014
H15   1.245     4.326     0.891     0.105      -0.038     0.030      -0.0156            0.0049             0.0014             0.0009
H16   -0.770    0.544     -2.788    0.039      0.165      0.053      -0.0028            -0.0376            -0.1084            0.0060
H17   -2.315    1.440     -0.565    0.202      -0.113     -0.279     -0.2379            0.0384             0.0814             0.0376
H18   -2.735    -3.544    -0.014    -0.144     -0.048     0.073      0.0139             -0.0009            0.0094             0.0006
H19   2.847     -3.314    3.348     -0.040     -0.070     -0.040     0.0020             -0.0387            0.0292             -0.0007

Sum of the work: 0.1379 hartree. Energy above the relaxed shape: 0.1320 hartree

# CC(C)[C@@H](C#N)Cc1cccs1

atom  x (bohr)  y (bohr)  z (bohr)  dx (bohr)  dy (bohr)  dz (bohr)  Fx (hartree/bohr)  Fy (hartree/bohr)  Fz (hartree/bohr)  work (hartree)
C1    1.739     -1.775    4.601     0.037      -0.028     0.040      0.0565             0.0505             -0.0206            0.0001
C2    1.467     -0.770    1.849     0.049      -0.132     -0.070     0.0094             0.0797             0.0536             0.0069
C3    4.011     0.071     0.722     0.026      0.040      -0.085     -0.0351            -0.0247            0.0624             0.0036
C4    -0.396    1.639     2.061     0.002      0.005      0.097      -0.0127            -0.0129            -0.0289            0.0014
C5    0.647     3.714     3.560     0.011      0.026      0.043      0.0059             -0.0001            0.0078             -0.0002
N6    1.485     5.332     4.786     -0.012     0.023      0.084      -0.0039            -0.0068            -0.0073            0.0004
C7    -1.064    2.792     -0.734    -0.001     0.111      -0.059     0.0327             -0.0604            0.0229             0.0040
C8    -2.106    0.785     -2.422    0.059      0.079      -0.055     -0.0007            -0.0067            -0.0106            0.0000
C9    -1.095    -0.307    -4.581    0.030      0.028      -0.091     -0.0083            0.0166             0.0326             0.0014
C10   -2.759    -2.239    -5.437    -0.094     0.004      0.158      0.1050             -0.0069            -0.1056            0.0133
C11   -4.793    -2.687    -4.253    0.057      -0.065     0.030      -0.1128            -0.0240            0.0606             0.0015
S12   -4.947    -0.617    -1.692    0.102      0.040      0.024      -0.0109            -0.0037            0.0054             0.0006
H13   2.713     -0.335    5.999     0.113      0.058      0.169      -0.0208            -0.0266            -0.0322            0.0047
H14   -0.019    -2.236    5.233     0.108      0.020      -0.127     -0.0468            -0.0162            0.0242             0.0042
H15   2.921     -3.371    4.411     0.050      0.069      -0.096     0.0122             -0.0222            0.0094             0.0009
H16   0.576     -2.033    0.672     0.062      0.012      -0.036     -0.0217            -0.0330            -0.0239            0.0004
H17   3.794     0.679     -1.058    -0.048     -0.032     0.072      -0.0031            0.0251             -0.0653            0.0027
H18   5.168     -1.504    0.799     -0.032     0.128      0.004      0.0275             -0.0333            -0.0059            0.0026
H19   4.850     1.396     1.942     -0.063     -0.089     0.005      0.0097             0.0243             0.0111             0.0014
H20   -2.217    1.010     3.032     -0.066     -0.015     0.161      0.0220             0.0082             -0.0155            0.0020
H21   0.656     3.441     -1.604    0.026      0.002      -0.036     0.0074             0.0072             0.0009             -0.0001
H22   -2.278    4.264     -0.438    0.095      0.007      0.006      -0.0329            0.0400             0.0034             0.0014
H23   0.728     0.305     -5.334    0.043      0.057      -0.104     -0.0095            -0.0073            -0.0023            0.0003
H24   -2.293    -3.261    -7.208    -0.120     0.017      0.075      -0.0030            0.0057             0.0139             -0.0007
H25   -6.424    -4.062    -4.693    -0.069     -0.132     -0.003     0.0338             0.0274             0.0098             0.0030

Sum of the work: 0.0557 hartree. Energy above the relaxed shape: 0.0551 hartree